# Bond strengths (computed, isolated molecules, 298.15 K, some bonds left out, ±0.6 kcal/mol)

## CC(=O)NC(O)(c1nnc[nH]1)C1CCCc2ccccc21

bond: radicals formed | bond dissociation enthalpy (kcal/mol)
- C-C: CC(=O)N[C](O)c1nnc[nH]1 + [CH]1CCCc2ccccc21 | 60.0
- C-O: CC(=O)N[C](c1nnc[nH]1)C1CCCc2ccccc21 + [OH] (hydroxyl radical) | 85.1
- C-N: CC([NH])=O + O[C](c1nnc[nH]1)C1CCCc2ccccc21 | 86.2
- C-H: CC(=O)NC(O)(c1nnc[nH]1)C1CC[CH]c2ccccc21 + [H] (hydrogen atom) | 87.0
- C-H: CC(=O)NC(O)([C]1CCCc2ccccc21)c1nnc[nH]1 + [H] (hydrogen atom) | 89.1
- C-C: [CH3] (methyl radical) + O=[C]NC(O)(c1nnc[nH]1)C1CCCc2ccccc21 | 91.1
- C-H: CC(=O)NC(O)(c1nnc[nH]1)C1[CH]CCc2ccccc21 + [H] (hydrogen atom) | 96.2
- C-H: CC(=O)NC(O)(c1nnc[nH]1)C1C[CH]Cc2ccccc21 + [H] (hydrogen atom) | 97.2
- C-H: [CH2]C(=O)NC(O)(c1nnc[nH]1)C1CCCc2ccccc21 + [H] (hydrogen atom) | 98.4
- C-N: C[C]=O (acetyl radical) + [NH]C(O)(c1nnc[nH]1)C1CCCc2ccccc21 | 99.5
- C-C: CC(=O)N[C](O)C1CCCc2ccccc21 + [c]1nnc[nH]1 | 105.7
- N-H: CC(=O)NC(O)(C1=NN=C[N]1)C1CCCc2ccccc21 + [H] (hydrogen atom) | 110.8
- O-H: CC(=O)NC([O])(c1nnc[nH]1)C1CCCc2ccccc21 + [H] (hydrogen atom) | 111.2
- C-H: CC(=O)NC(O)(c1nnc[nH]1)C1CCCc2ccc[c]c21 + [H] (hydrogen atom) | 111.7
- C-H: CC(=O)NC(O)(c1nnc[nH]1)C1CCCc2[c]cccc21 + [H] (hydrogen atom) | 112.5
- C-H: CC(=O)NC(O)(c1nnc[nH]1)C1CCCc2c[c]ccc21 + [H] (hydrogen atom) | 112.7
- C-H: CC(=O)NC(O)(c1nnc[nH]1)C1CCCc2cc[c]cc21 + [H] (hydrogen atom) | 112.8
- N-H: CC(=O)[N]C(O)(c1nnc[nH]1)C1CCCc2ccccc21 + [H] (hydrogen atom) | 112.9
- C-H: CC(=O)NC(O)(c1nn[c][nH]1)C1CCCc2ccccc21 + [H] (hydrogen atom) | 119.3

## CC(=O)C=NC(=O)CC(C)C

- C-C: CC(=O)C=N[C]=O + [CH2]C(C)C | 61.1
- C-N: CC(=O)C=[N] + CC(C)C[C]=O | 75.3
- C-C: C[C]=O (acetyl radical) + [CH]=NC(=O)CC(C)C | 82.7
- C-C: [CH2]C(=O)N=CC(C)=O + C[CH]C (isopropyl radical) | 83.5
- C-C: C[CH]CC(=O)N=CC(C)=O + [CH3] (methyl radical) | 88.7
- C-H: CC(=O)C=NC(=O)[CH]C(C)C + [H] (hydrogen atom) | 92.6
- C-H: [CH2]C(=O)C=NC(=O)CC(C)C + [H] (hydrogen atom) | 95.7
- C-H: C[C](C)CC(=O)N=CC(C)=O + [H] (hydrogen atom) | 96.9
- C-H: CC(=O)[C]=NC(=O)CC(C)C + [H] (hydrogen atom) | 97.7
- C-H: [CH2]C(C)CC(=O)N=CC(C)=O + [H] (hydrogen atom) | 102.0

## CCC1OC1C(F)(F)F

- C-C: [CH3] (methyl radical) + [CH2]C1OC1C(F)(F)F | 88.3
- C-H: C[CH]C1OC1C(F)(F)F + [H] (hydrogen atom) | 96.9
- C-C: [CH2]C (ethyl radical) + FC(F)(F)C1[CH]O1 | 97.6
- C-H: [CH2]CC1OC1C(F)(F)F + [H] (hydrogen atom) | 101.8
- C-C: CCC1[CH]O1 + F[C](F)F | 102.6
- C-H: CC[C]1OC1C(F)(F)F + [H] (hydrogen atom) | 103.9
- C-H: CCC1O[C]1C(F)(F)F + [H] (hydrogen atom) | 105.2
- C-F: CCC1OC1[C](F)F + [F] (fluorine atom) | 125.7

## C=CC(OC(=O)CC1CO1)c1ccccc1

- C-O: C=C[CH]c1ccccc1 + [O]C(=O)CC1CO1 | 68.5
- C-H: C=C[C](OC(=O)CC1CO1)c1ccccc1 + [H] (hydrogen atom) | 82.3
- C-C: C=C[CH]OC(=O)CC1CO1 + [c]1ccccc1 (phenyl radical) | 86.9
- C-C: [CH]=C (vinyl radical) + O=C(CC1CO1)O[CH]c1ccccc1 | 88.1
- C-C: C=CC(O[C]=O)c1ccccc1 + [CH2]C1CO1 | 90.3
- C-C: [CH2]C(=O)OC(C=C)c1ccccc1 + [CH]1CO1 | 92.1
- C-H: C=CC(OC(=O)[CH]C1CO1)c1ccccc1 + [H] (hydrogen atom) | 92.8
- C-O: C=CC([O])c1ccccc1 + O=[C]CC1CO1 | 101.4
- C-H: C=CC(OC(=O)C[C]1CO1)c1ccccc1 + [H] (hydrogen atom) | 102.0
- C-H: C=CC(OC(=O)CC1[CH]O1)c1ccccc1 + [H] (hydrogen atom) | 104.1
- C-H: C=[C]C(OC(=O)CC1CO1)c1ccccc1 + [H] (hydrogen atom) | 109.5
- C-H: [CH]=CC(OC(=O)CC1CO1)c1ccccc1 + [H] (hydrogen atom) | 112.0
- C-H: C=CC(OC(=O)CC1CO1)c1c[c]ccc1 + [H] (hydrogen atom) | 112.7
- C-H: C=CC(OC(=O)CC1CO1)c1cc[c]cc1 + [H] (hydrogen atom) | 112.8
- C-H: C=CC(OC(=O)CC1CO1)c1[c]cccc1 + [H] (hydrogen atom) | 113.2